# Calculated binding of pairs of molecules (gas phase, best geometry found, against the relaxed molecules far apart, from a machine-learned potential, ±0.4 kJ/mol)

pair	binding energy (kJ/mol)	closest contact
c1ccoc1 with CC(N)=O	17	C···H 2.45 Å
C=C with C[N+](=O)[O-]	13	H···O 2.80 Å
N#C[C@@H](Cl)CO with CS	31	H···S 2.33 Å
Fc1ccccc1 with O=C=O	10	H···O 3.23 Å
CC#C[C@@H](F)Cl with C#C	12	Cl···H 2.89 Å
CC(C)=O with Oc1ccccn1	19	H···O 2.77 Å
C=CN(C)C with CN(C)C	17	H···H 2.53 Å
ClCCBr with ClC(Cl)Cl	18	Br···H 2.87 Å
N#CC[C@@H]1CO1 with CNC	24	H···H 2.72 Å
CSCF with S	13	F···H 2.47 Å
C#CCC(=N)O with COC	20	H···O 2.50 Å
C[C@@](N)(F)C#N with c1cnc[nH]1	39	H···N 2.03 Å

18
c1ccoc1 and CC(N)=O, binding energy 17 kJ/mol
C 2.30 -0.12 1.07
C 1.16 0.70 1.35
C 0.65 0.25 2.52
O 1.39 -0.79 3.00
C 2.39 -1.00 2.09
H 2.95 -0.06 0.22
H 0.75 1.50 0.74
H -0.18 0.55 3.13
H 3.07 -1.79 2.32
C -2.17 0.33 -2.74
C -1.29 0.51 -1.53
N -1.09 -0.60 -0.78
O -0.79 1.58 -1.25
H -3.07 0.94 -2.60
H -1.64 0.72 -3.61
H -2.46 -0.70 -2.92
H -1.48 -1.49 -1.03
H -0.50 -0.54 0.03

13
C=C and C[N+](=O)[O-], binding energy 13 kJ/mol
C 0.62 1.86 0.17
C -0.69 1.83 -0.05
H 1.06 1.40 1.04
H 1.29 2.37 -0.52
H -1.13 2.30 -0.91
H -1.36 1.34 0.64
C 0.46 -1.75 -0.53
N -0.50 -1.41 0.55
O -0.04 -1.12 1.64
O -1.69 -1.42 0.27
H -0.03 -2.42 -1.22
H 1.34 -2.17 -0.07
H 0.69 -0.80 -1.02

16
N#C[C@@H](Cl)CO and CS, binding energy 31 kJ/mol
N -0.61 1.88 -0.62
C -1.30 0.95 -0.50
C -2.09 -0.26 -0.33
Cl -3.34 -0.33 -1.60
C -1.21 -1.51 -0.40
O -0.30 -1.52 0.67
H -2.60 -0.22 0.63
H -0.72 -1.55 -1.37
H -1.87 -2.38 -0.31
H 0.53 -1.12 0.36
C 2.34 1.15 1.05
S 2.42 0.02 -0.37
H 2.91 2.05 0.85
H 2.79 0.62 1.89
H 1.31 1.40 1.28
H 1.76 0.81 -1.22